# Geometry, computed (gas phase, Å, at the energy minimum)

## FC(F)(F)c1cc(Cc2ccccc2)no1, C11H8F3NO

24
FC(F)(F)c1cc(Cc2ccccc2)no1
C -0.55 1.46 0.14
H 2.84 -3.36 -1.38
H 2.20 0.46 0.46
C -2.85 0.81 2.90
C 2.64 -1.48 -0.36
H 3.42 -1.69 0.35
F -3.75 1.78 3.08
C 0.62 -0.93 -2.19
H 1.05 -2.87 -3.01
C 0.94 0.01 -1.22
C 1.96 -0.27 -0.31
F -3.50 -0.30 2.55
H 0.89 2.17 -1.21
C -1.87 1.17 1.84
C -1.56 0.60 0.66
H -1.98 -0.29 0.23
H -0.16 -0.72 -2.91
N -0.28 2.44 0.96
F -2.26 0.59 4.07
H -0.50 1.40 -1.98
C 1.30 -2.14 -2.25
C 2.31 -2.42 -1.34
O -1.13 2.27 2.06
C 0.20 1.33 -1.14

Rotational constants (GHz): 1.142, 0.248, 0.234

## FC(F)(F)c1cc(S)no1, C4H2F3NOS

12
FC(F)(F)c1cc(S)no1
F -0.66 -2.68 0.86
S 1.66 2.36 -1.51
C 0.65 0.49 0.35
C -0.32 -0.44 0.27
O -0.90 -0.46 -0.94
F -2.14 -1.26 1.50
C -0.84 -1.43 1.27
F -0.19 -1.27 2.42
N -0.28 0.52 -1.72
H 1.28 0.73 1.19
H 1.12 2.38 -2.74
C 0.63 1.07 -0.95

Rotational constants (GHz): 3.130, 0.584, 0.538

## FC(F)(F)c1ccc(-c2cc(C3CC3)no2)cc1, C13H10F3NO

28
FC(F)(F)c1ccc(-c2cc(C3CC3)no2)cc1
H -1.88 0.18 -0.61
C -2.79 -2.48 -1.69
F 4.62 2.43 2.88
C 0.03 -0.79 -0.15
C -1.55 -1.99 -1.07
H -2.77 -3.53 -1.94
C 1.39 2.36 1.36
C -4.11 -1.90 -1.25
C 0.52 1.44 0.80
H 2.64 -1.17 0.38
H -0.52 1.71 0.66
N -0.54 -2.81 -0.91
C 0.96 0.17 0.45
O 0.47 -2.05 -0.32
F 4.35 3.64 1.13
H 4.21 0.47 1.37
H -4.95 -2.57 -1.19
H -4.03 -2.00 -3.47
C -1.25 -0.69 -0.60
C -3.56 -1.56 -2.60
C 2.72 2.01 1.56
H -3.16 -0.57 -2.75
H -4.08 -1.14 -0.48
C 2.29 -0.18 0.65
C 3.17 0.74 1.21
H 1.05 3.34 1.64
F 3.09 3.94 2.84
C 3.69 3.01 2.11

Rotational constants (GHz): 1.474, 0.147, 0.138

## FC(F)(F)c1ccc(-c2cc([C@H]3CO3)no2)cc1, C12H8F3NO2

26
FC(F)(F)c1ccc(-c2cc([C@H]3CO3)no2)cc1
F 0.08 4.04 3.66
H 1.05 1.71 3.03
H 1.59 -4.16 -1.30
C 0.76 -4.67 -1.76
C -0.23 0.68 0.05
C -0.66 1.92 -0.44
F -0.31 5.27 1.93
H 0.41 -2.28 0.31
F 1.69 4.58 2.33
H 0.71 -0.34 1.70
H -1.13 1.97 -1.41
O -0.40 -4.81 -0.94
C -0.46 -3.91 -2.05
N -1.13 -1.65 -2.53
C 0.38 0.61 1.31
C 0.57 1.76 2.06
O -1.04 -0.40 -1.92
H -0.80 4.02 -0.07
C -0.41 -0.53 -0.73
C 0.40 4.23 2.37
C -0.08 -1.83 -0.53
C -0.56 -2.49 -1.70
H 0.99 -5.53 -2.37
H -1.10 -4.23 -2.86
C 0.15 2.99 1.56
C -0.47 3.07 0.31

Rotational constants (GHz): 1.487, 0.145, 0.137